**Bonds broken and formed (computed, gas phase, 298.15 K, bond dissociation enthalpies in kJ/mol, machine-learned potential, ±1.8 kJ/mol)**

CSC1CO1 + F -> CSC1OC1F + [H][H]; broken C-H in CSC1CO1 432.7, F-H in F 570.3; formed C-F in CSC1OC1F 506.9, H-H in [H][H] 435.4; ΔH 1003.0 - 942.3 = 60.7 kJ/mol

ClCC1CO1 + CCl -> C + ClCC1OC1Cl; broken H-C in ClCC1CO1 435.9, C-Cl in CCl 349.7; formed H-C in C 438.0, C-Cl in ClCC1OC1Cl 371.9; ΔH 785.6 - 809.9 = -24.3 kJ/mol

FC1CO1 + ClCl -> Cl + FC1OC1Cl; broken H-C in FC1CO1 436.7, Cl-Cl in ClCl 242.0; formed H-Cl in Cl 431.1, C-Cl in FC1OC1Cl 369.3; ΔH 678.7 - 800.4 = -121.7 kJ/mol

FCC1CO1 + BrBr -> FCBr + BrC1CO1; broken C-C in FCC1CO1 403.4, Br-Br in BrBr 192.5; formed C-Br in FCBr 291.9, C-Br in BrC1CO1 310.6; ΔH 595.9 - 602.5 = -6.6 kJ/mol

Fc1ccc(C2CO2)cc1 + ClCl -> Cl + Fc1ccc(C2OC2Cl)cc1; broken H-C in Fc1ccc(C2CO2)cc1 433.3, Cl-Cl in ClCl 242.0; formed H-Cl in Cl 431.1, C-Cl in Fc1ccc(C2OC2Cl)cc1 373.1; ΔH 675.3 - 804.2 = -128.9 kJ/mol